## Electron affinities of radicals, computed (gas phase, 298.15 K, ±0.5 kcal/mol)

radical: anion | electron affinity (kcal/mol)
NCC(CC[O])CC(=O)O: NCC(CC[O-])CC(=O)O | 52.4
NCC([CH]C(=O)O)CCO: NCC([CH-]C(=O)O)CCO | 45.0
NCC(CCO)CC([O])=O: NCC(CCO)CC(=O)[O-] | 89.7